**Calculated conformers (gas phase, atoms numbered as in the SMILES, hydrogens last, ±0.004 eV)**

CS(=O)(=O)c1nc[nH]c1Cc1ccccc1

conformer: shape, relative energy (eV)
1: C1-S2-C5-N6 52°; N8-C9-C10-C11 -25°; C9-C10-C11-C12 -78°, 0.000
2: C1-S2-C5-N6 -51°; N8-C9-C10-C11 20°; C9-C10-C11-C12 -91°, 0.000
3: C1-S2-C5-N6 -47°; N8-C9-C10-C11 56°; C9-C10-C11-C12 73°, 0.009
4: C1-S2-C5-N6 -45°; N8-C9-C10-C11 70°; C9-C10-C11-C12 -105°, 0.010
5: C1-S2-C5-N6 -5°; N8-C9-C10-C11 -64°; C9-C10-C11-C12 110°, 0.041

CS(=O)(=O)c1ncc2c(n1)[C@H](S[C@H]1CCC[C@H]1CN)[C@H](O)CC2

1: C1-S2-C5-N6 25°; C9-C11-S12-C13 133°; C11-S12-C13-C14 149°; C16-C17-C18-N19 179°; C17-C18-N19-H39 -165°, 0.000
2: C1-S2-C5-N6 147°; C9-C11-S12-C13 -43°; C11-S12-C13-C14 156°; C16-C17-C18-N19 -173°; C17-C18-N19-H39 -86°; hydrogen bond O21-H···N19 1.83 Å, 0.040
3: C1-S2-C5-N6 -1°; C9-C11-S12-C13 108°; C11-S12-C13-C14 78°; C16-C17-C18-N19 -177°; C17-C18-N19-H39 -71°, 0.063
4: C1-S2-C5-N6 -174°; C9-C11-S12-C13 98°; C11-S12-C13-C14 76°; C16-C17-C18-N19 -68°; C17-C18-N19-H39 -176°, 0.190
5: C1-S2-C5-N6 142°; C9-C11-S12-C13 114°; C11-S12-C13-C14 135°; C16-C17-C18-N19 -67°; C17-C18-N19-H39 -180°, 0.213

CS(=O)(=O)c1ncc2c(n1)[C@H](S[C@H]1CCC[C@H]1CN)[C@@H](O)CC2

1: C1-S2-C5-N6 35°; C9-C11-S12-C13 88°; C11-S12-C13-C14 75°; C16-C17-C18-N19 175°; C17-C18-N19-H39 -63°, 0.000
2: C1-S2-C5-N6 8°; C9-C11-S12-C13 70°; C11-S12-C13-C14 102°; C16-C17-C18-N19 175°; C17-C18-N19-H39 171°; hydrogen bond N19-H···O4 2.27 Å, 0.013
3: C1-S2-C5-N6 4°; C9-C11-S12-C13 91°; C11-S12-C13-C14 140°; C16-C17-C18-N19 -67°; C17-C18-N19-H39 -63°; hydrogen bond N19-H···O4 2.22 Å, 0.028
4: C1-S2-C5-N6 -1°; C9-C11-S12-C13 88°; C11-S12-C13-C14 79°; C16-C17-C18-N19 -66°; C17-C18-N19-H39 72°, 0.060
5: C1-S2-C5-N6 -8°; C9-C11-S12-C13 61°; C11-S12-C13-C14 62°; C16-C17-C18-N19 179°; C17-C18-N19-H39 -72°, 0.123

CS(=O)(=O)c1ncc2c(n1)[C@H](S[C@H]1CCC[C@@H]1CN)[C@H](O)CC2

1: C1-S2-C5-N6 164°; C9-C11-S12-C13 -52°; C11-S12-C13-C14 100°; C16-C17-C18-N19 -177°; C17-C18-N19-H39 -52°; hydrogen bond O21-H···N19 1.81 Å, 0.000
2: C1-S2-C5-N6 7°; C9-C11-S12-C13 110°; C11-S12-C13-C14 158°; C16-C17-C18-N19 180°; C17-C18-N19-H39 -69°, 0.019
3: C1-S2-C5-N6 -4°; C9-C11-S12-C13 78°; C11-S12-C13-C14 61°; C16-C17-C18-N19 64°; C17-C18-N19-H39 -69°, 0.136
4: C1-S2-C5-N6 146°; C9-C11-S12-C13 -45°; C11-S12-C13-C14 169°; C16-C17-C18-N19 -178°; C17-C18-N19-H39 86°; hydrogen bond O21-H···N19 1.88 Å, 0.165

CS(=O)(=O)c1ncc2c(n1)[C@H](S[C@@H]1CCC[C@H]1CN)[C@@H](O)CC2

1: C1-S2-C5-N6 -14°; C9-C11-S12-C13 83°; C11-S12-C13-C14 -176°; C16-C17-C18-N19 -171°; C17-C18-N19-H39 -74°; hydrogen bond N19-H···N10 2.24 Å, 0.000
2: C1-S2-C5-N6 162°; C9-C11-S12-C13 -61°; C11-S12-C13-C14 -100°; C16-C17-C18-N19 -67°; C17-C18-N19-H39 -174°, 0.174
3: C1-S2-C5-N6 171°; C9-C11-S12-C13 84°; C11-S12-C13-C14 -178°; C16-C17-C18-N19 -178°; C17-C18-N19-H39 71°; hydrogen bond N19-H···N10 2.30 Å, 0.207
4: C1-S2-C5-N6 148°; C9-C11-S12-C13 -47°; C11-S12-C13-C14 -78°; C16-C17-C18-N19 -63°; C17-C18-N19-H39 61°, 0.256
5: C1-S2-C5-N6 -175°; C9-C11-S12-C13 131°; C11-S12-C13-C14 -71°; C16-C17-C18-N19 62°; C17-C18-N19-H39 166°, 0.291

CS(=O)(=O)c1ncc2ccccc2n1

1: C1-S2-C5-N6 180°, 0.000
2: C1-S2-C5-N6 1°, 0.030